## Reaction thermochemistry, computed (isolated molecules, 298.15 K, ±5 kJ/mol)

reaction	type	ΔH (kJ/mol)
ON=Cc1nnn(CC(O)NCc2ccc3nc[nH]c3c2)n1 + [H][H] = ONCc1nnn(CC(O)NCc2ccc3nc[nH]c3c2)n1	hydrogenation of the C=N bond	-57
ON=Cc1nnn(CC(O)NCc2ccc3nc[nH]c3c2)n1 + ClCl = ON=Cc1nnn(CC(O)NCc2ccc3nc[nH]c3c2Cl)n1 + Cl	chlorination of the aromatic ring	-133